# Conformers (calculated, gas phase, atoms numbered as in the SMILES, hydrogens last, machine-learned potential, ±0.004 eV)

## COC(=O)N1CC[C@@H](O)CC1=O

conformer: shape | ΔE (eV)
1: C1-O2-C3-O4 -5°; O2-C3-N5-C6 166°; C7-C8-O9-H21 176° | 0.000
2: C1-O2-C3-O4 -5°; O2-C3-N5-C6 166°; C7-C8-O9-H21 -62° | 0.024
3: C1-O2-C3-O4 5°; O2-C3-N5-C6 -166°; C7-C8-O9-H21 -65° | 0.026
4: C1-O2-C3-O4 6°; O2-C3-N5-C6 -166°; C7-C8-O9-H21 61° | 0.045

## COP(=O)(OC)O[C@@H]1CCC[C@@H]1C(F)(F)F

1: C1-O2-P3-O4 -49°; O2-P3-O5-C6 79°; O2-P3-O7-C8 -156°; P3-O7-C8-C9 -92°; C11-C12-C13-F14 70° | 0.000
2: C1-O2-P3-O4 -56°; O2-P3-O5-C6 -50°; O2-P3-O7-C8 -152°; P3-O7-C8-C9 -84°; C11-C12-C13-F14 -171° | 0.024
3: C1-O2-P3-O4 36°; O2-P3-O5-C6 -54°; O2-P3-O7-C8 -70°; P3-O7-C8-C9 -87°; C11-C12-C13-F14 -172° | 0.033
4: C1-O2-P3-O4 -175°; O2-P3-O5-C6 78°; O2-P3-O7-C8 -150°; P3-O7-C8-C9 -75°; C11-C12-C13-F14 68° | 0.059
5: C1-O2-P3-O4 -46°; O2-P3-O5-C6 -171°; O2-P3-O7-C8 87°; P3-O7-C8-C9 -154°; C11-C12-C13-F14 59° | 0.065

## COP(=O)(OC)O[C@@H]1CCC[C@H]1C(F)(F)F

1: C1-O2-P3-O4 -47°; O2-P3-O5-C6 78°; O2-P3-O7-C8 -153°; P3-O7-C8-C9 -87°; C11-C12-C13-F14 55° | 0.000
2: C1-O2-P3-O4 178°; O2-P3-O5-C6 176°; O2-P3-O7-C8 -89°; P3-O7-C8-C9 -86°; C11-C12-C13-F14 175° | 0.022
3: C1-O2-P3-O4 43°; O2-P3-O5-C6 -84°; O2-P3-O7-C8 170°; P3-O7-C8-C9 -88°; C11-C12-C13-F14 176° | 0.028
4: C1-O2-P3-O4 45°; O2-P3-O5-C6 -58°; O2-P3-O7-C8 -95°; P3-O7-C8-C9 52°; C11-C12-C13-F14 55° | 0.064
5: C1-O2-P3-O4 -54°; O2-P3-O5-C6 -167°; O2-P3-O7-C8 -53°; P3-O7-C8-C9 -147°; C11-C12-C13-F14 -68° | 0.070

## c1cc2c(cn1)[C@@H]1CCCC[C@@H]1SC2

1: C4 on C7 equatorial; S13 on C12 axial | 0.000
2: differs in other angles | 0.225
3: differs in other angles | 0.295

## c1cc2c(cn1)[C@@H]1CCCC[C@H]1SC2

1: C4 on C7 equatorial; S13 on C12 equatorial | 0.000
2: differs in other angles | 0.230
3: differs in other angles | 0.296
4: differs in other angles | 0.297

## C=C[SiH2]CNC(C)=O

1: C1-C2-Si3-C4 7°; C2-Si3-C4-N5 69°; Si3-C4-N5-C6 -115°; C4-N5-C6-C7 178° | 0.000
2: C1-C2-Si3-C4 -120°; C2-Si3-C4-N5 48°; Si3-C4-N5-C6 -86°; C4-N5-C6-C7 174° | 0.019
3: C1-C2-Si3-C4 111°; C2-Si3-C4-N5 -51°; Si3-C4-N5-C6 -155°; C4-N5-C6-C7 -176° | 0.032
4: C1-C2-Si3-C4 107°; C2-Si3-C4-N5 -52°; Si3-C4-N5-C6 -133°; C4-N5-C6-C7 176° | 0.032
5: C1-C2-Si3-C4 116°; C2-Si3-C4-N5 177°; Si3-C4-N5-C6 -94°; C4-N5-C6-C7 175° | 0.064